## Conformers, computed (gas phase, atoms numbered as in the SMILES, hydrogens last, from a machine-learned potential, ±0.4 kJ/mol)

### COC(=O)c1cc(C(=O)[C@H]2C[C@H]3CC[C@H]32)c2nccnc2c1

conformer: shape | relative energy (kJ/mol)
1: C1-O2-C3-O4 -1°; O2-C3-C5-C6 -1°; C6-C7-C8-O9 -30°; C7-C8-C10-C11 -157° | 0.0
2: C1-O2-C3-O4 0°; O2-C3-C5-C6 178°; C6-C7-C8-O9 -31°; C7-C8-C10-C11 -156° | 0.4
3: C1-O2-C3-O4 0°; O2-C3-C5-C6 -1°; C6-C7-C8-O9 32°; C7-C8-C10-C11 150° | 3.5

### COC(=O)c1cc(C(=O)[C@H]2C[C@@H]3CC[C@@H]32)c2nccnc2c1

1: C1-O2-C3-O4 -1°; O2-C3-C5-C6 -2°; C6-C7-C8-O9 -29°; C7-C8-C10-C11 -155° | 0.0
2: C1-O2-C3-O4 0°; O2-C3-C5-C6 -1°; C6-C7-C8-O9 33°; C7-C8-C10-C11 157° | 0.2
3: C1-O2-C3-O4 0°; O2-C3-C5-C6 180°; C6-C7-C8-O9 -30°; C7-C8-C10-C11 -153° | 0.4
4: C1-O2-C3-O4 0°; O2-C3-C5-C6 -178°; C6-C7-C8-O9 30°; C7-C8-C10-C11 160° | 0.5
5: C1-O2-C3-O4 0°; O2-C3-C5-C6 1°; C6-C7-C8-O9 29°; C7-C8-C10-C11 50° | 2.2

### c1csc(CCCc2ccc3c(c2)CC3)c1

1: S3-C4-C5-C6 58°; C4-C5-C6-C7 61°; C5-C6-C7-C8 60°; C6-C7-C8-C9 -112° | 0.0
2: S3-C4-C5-C6 -57°; C4-C5-C6-C7 -60°; C5-C6-C7-C8 -59°; C6-C7-C8-C9 -68° | 0.0
3: S3-C4-C5-C6 -60°; C4-C5-C6-C7 -62°; C5-C6-C7-C8 177°; C6-C7-C8-C9 90° | 3.0
4: S3-C4-C5-C6 -121°; C4-C5-C6-C7 66°; C5-C6-C7-C8 64°; C6-C7-C8-C9 69° | 3.0
5: S3-C4-C5-C6 -117°; C4-C5-C6-C7 67°; C5-C6-C7-C8 66°; C6-C7-C8-C9 -112° | 3.2

### CO[C@H]1CC[C@H](C[C@H](Cc2cccnc2)[Si](C)(C)C)NC1

1: C1-O2-C3-C4 70°; C5-C6-C7-C8 -171°; C6-C7-C8-C9 -55°; C7-C8-C9-C10 175°; C8-C9-C10-C11 117°; O2 on C3 axial; C7 on C6 axial | 0.0
2: C1-O2-C3-C4 162°; C5-C6-C7-C8 -176°; C6-C7-C8-C9 -62°; C7-C8-C9-C10 -66°; C8-C9-C10-C11 -102°; O2 on C3 axial; C7 on C6 axial | 3.5
3: C1-O2-C3-C4 71°; C5-C6-C7-C8 149°; C6-C7-C8-C9 -176°; C7-C8-C9-C10 58°; C8-C9-C10-C11 -104°; O2 on C3 equatorial; C7 on C6 equatorial | 3.6
4: C1-O2-C3-C4 74°; C5-C6-C7-C8 -52°; C6-C7-C8-C9 -72°; C7-C8-C9-C10 92°; C8-C9-C10-C11 -136°; O2 on C3 equatorial; C7 on C6 equatorial | 11.2
5: C1-O2-C3-C4 68°; C5-C6-C7-C8 101°; C6-C7-C8-C9 64°; C7-C8-C9-C10 63°; C8-C9-C10-C11 -88°; O2 on C3 axial; C7 on C6 axial | 14.2

### CO[C@H]1CC[C@H](C[C@@H](Cc2cccnc2)[Si](C)(C)C)NC1

1: C1-O2-C3-C4 66°; C5-C6-C7-C8 179°; C6-C7-C8-C9 173°; C7-C8-C9-C10 -58°; C8-C9-C10-C11 -68° | 0.0
2: C1-O2-C3-C4 166°; C5-C6-C7-C8 -73°; C6-C7-C8-C9 -68°; C7-C8-C9-C10 -51°; C8-C9-C10-C11 -50°; O2 on C3 equatorial; C7 on C6 equatorial | 0.2
3: C1-O2-C3-C4 160°; C5-C6-C7-C8 54°; C6-C7-C8-C9 56°; C7-C8-C9-C10 -178°; C8-C9-C10-C11 62° | 1.9
4: C1-O2-C3-C4 160°; C5-C6-C7-C8 54°; C6-C7-C8-C9 57°; C7-C8-C9-C10 -178°; C8-C9-C10-C11 -118° | 2.7
5: C1-O2-C3-C4 169°; C5-C6-C7-C8 64°; C6-C7-C8-C9 55°; C7-C8-C9-C10 -93°; C8-C9-C10-C11 -61° | 6.6

### CO[C@H]1CC[C@@H](C[C@H](Cc2cccnc2)[Si](C)(C)C)NC1

1: C1-O2-C3-C4 162°; C5-C6-C7-C8 -62°; C6-C7-C8-C9 -59°; C7-C8-C9-C10 -66°; C8-C9-C10-C11 -103°; O2 on C3 equatorial; C7 on C6 axial | 0.0
2: C1-O2-C3-C4 165°; C5-C6-C7-C8 -59°; C6-C7-C8-C9 -66°; C7-C8-C9-C10 81°; C8-C9-C10-C11 -119°; O2 on C3 equatorial; C7 on C6 axial | 2.2
3: C1-O2-C3-C4 174°; C5-C6-C7-C8 -168°; C6-C7-C8-C9 59°; C7-C8-C9-C10 54°; C8-C9-C10-C11 -111° | 11.7
4: C1-O2-C3-C4 80°; C5-C6-C7-C8 -56°; C6-C7-C8-C9 -57°; C7-C8-C9-C10 -69°; C8-C9-C10-C11 71° | 11.8
5: C1-O2-C3-C4 173°; C5-C6-C7-C8 -179°; C6-C7-C8-C9 -100°; C7-C8-C9-C10 167°; C8-C9-C10-C11 -62° | 14.7